Calculated positions (Å), a molecule relaxed and distorted. Atoms in the order of the SMILES, hydrogens last

N=C(N)C[SiH3]

Relaxed:
| atom | x (Å) | y (Å) | z (Å) |
| --- | --- | --- | --- |
| N1 | -0.639 | 1.898 | -0.680 |
| C2 | -0.024 | 0.780 | -0.751 |
| N3 | -0.087 | 0.053 | -1.921 |
| C4 | 0.800 | 0.146 | 0.336 |
| Si5 | -0.213 | -1.051 | 1.374 |
| H6 | -0.453 | 2.345 | 0.212 |
| H7 | 0.023 | -0.943 | -1.847 |
| H8 | -0.812 | 0.352 | -2.551 |
| H9 | 1.197 | 0.921 | 0.991 |
| H10 | 1.650 | -0.387 | -0.095 |
| H11 | -1.292 | -0.325 | 2.068 |
| H12 | 0.657 | -1.710 | 2.367 |
| H13 | -0.806 | -2.082 | 0.497 |

0.251 eV higher:
| atom | x (Å) | y (Å) | z (Å) |
| --- | --- | --- | --- |
| N1 | -0.639 | 1.898 | -0.680 |
| C2 | -0.024 | 0.780 | -0.751 |
| N3 | -0.087 | 0.053 | -1.921 |
| C4 | 0.800 | 0.146 | 0.336 |
| Si5 | -0.300 | -0.992 | 1.429 |
| H6 | -0.453 | 2.345 | 0.212 |
| H7 | 0.023 | -0.943 | -1.847 |
| H8 | -0.812 | 0.352 | -2.551 |
| H9 | 1.197 | 0.921 | 0.991 |
| H10 | 1.650 | -0.387 | -0.095 |
| H11 | -1.292 | -0.325 | 2.068 |
| H12 | 0.657 | -1.710 | 2.367 |
| H13 | -0.806 | -2.082 | 0.497 |